## Electron affinities of radicals, computed (gas phase, 298.15 K, machine-learned potential, ±0.5 kcal/mol)

{"radical": "[NH]Cc1cc(-c2ccc(N)cc2)n[nH]1", "anion": "[NH-]Cc1cc(-c2ccc(N)cc2)n[nH]1", "electron_affinity_kcal_per_mol": 34.4}
{"radical": "[NH]c1ccc(-c2cc(CN)[nH]n2)cc1", "anion": "[NH-]c1ccc(-c2cc(CN)[nH]n2)cc1", "electron_affinity_kcal_per_mol": 37.8}
{"radical": "CC(=O)[CH]CC(Cl)c1ccco1", "anion": "CC(=O)[CH-]CC(Cl)c1ccco1", "electron_affinity_kcal_per_mol": 50.0}
{"radical": "[CH2]C(=O)CCC(Cl)c1ccco1", "anion": "[CH2-]C(=O)CCC(Cl)c1ccco1", "electron_affinity_kcal_per_mol": 50.9}
{"radical": "O=C([CH]Cl)C=CCF", "anion": "O=C(C=CCF)[CH-]Cl", "electron_affinity_kcal_per_mol": 52.5}
{"radical": "NC[CH]C(=O)CC(N)=O", "anion": "NC[CH-]C(=O)CC(N)=O", "electron_affinity_kcal_per_mol": 57.9}
{"radical": "NCC1=CC(c2ccc(N)cc2)=N[N]1", "anion": "NCc1cc(-c2ccc(N)cc2)n[n-]1", "electron_affinity_kcal_per_mol": 62.9}
{"radical": "NCCC(=O)[CH]C(N)=O", "anion": "NCCC(=O)[CH-]C(N)=O", "electron_affinity_kcal_per_mol": 66.8}
{"radical": "CN(C)c1cc([O])cnn1", "anion": "CN(C)c1cc([O-])cnn1", "electron_affinity_kcal_per_mol": 72.1}
{"radical": "[NH]C(=O)CC(=O)CCN", "anion": "[NH-]C(=O)CC(=O)CCN", "electron_affinity_kcal_per_mol": 75.0}
{"radical": "[C]#CC1SCCCCC1OC(C)N", "anion": "[C-]#CC1SCCCCC1OC(C)N", "electron_affinity_kcal_per_mol": 80.4}